# Isomers, calculated (gas phase, 298.15 K, machine-learned potential, ±1.3 kJ/mol)

## C5H11BrN2O

| isomer | ΔH relative to the lowest isomer listed (kJ/mol) |
| --- | --- |
| CCCNC(=O)NCBr | 0.0 |
| NC[C@@H](Br)CCC(N)=O | 0.1 |
| CC(=O)N[C@@H](Br)CCN | 10.0 |
| CC[C@@H](N)C(=O)NCBr | 19.0 |
| CN(CBr)C(=O)CCN | 52.6 |
| CC(C)(C)NC(=O)NBr | 67.5 |
| CN(CCN)C(=O)CBr | 74.7 |
| NCN1CCO[C@@H](Br)C1 | 136.9 |
| CN(C)CC(=N)OCBr | 153.2 |
| NC[C@@H]1CN(Br)CCO1 | 204.7 |
| CN[C@@]1(C)ONC[C@H]1Br | 243.3 |
| CON1CCN(Br)CC1 | 354.3 |

## C11H11NO

| isomer | ΔH relative to the lowest isomer listed (kJ/mol) |
| --- | --- |
| COc1cccc(/C=C/CC#N)c1 | 0.0 |
| COc1cccc(/C=C\CC#N)c1 | 4.1 |